Reaction enthalpies from bond strengths, computed (isolated molecules, 298.15 K, bond dissociation enthalpies in kJ/mol, from a machine-learned potential, ±2 kJ/mol):

COc1ccccc1C(C)C + chloromethane (CCl) -> ethane (CC) + COc1ccccc1C(C)Cl; broken C-C in COc1ccccc1C(C)C 317.7, C-Cl in chloromethane (CCl) 349.7; formed C-C in ethane (CC) 376.5, C-Cl in COc1ccccc1C(C)Cl 301.6; ΔH 667.4 - 678.1 = -10.7 kJ/mol

COc1ccccc1C(N)=O + hydrogen bromide (Br) -> NC(=O)c1ccccc1Br + methanol (CO); broken C-O in COc1ccccc1C(N)=O 421.2, Br-H in hydrogen bromide (Br) 364.7; formed C-Br in NC(=O)c1ccccc1Br 323.1, O-H in methanol (CO) 438.1; ΔH 785.9 - 761.2 = 24.7 kJ/mol